**Bond dissociation enthalpies (computed, isolated molecules, 298.15 K, some bonds left out, from a machine-learned potential, ±0.02 eV)**

C=Cc1ccc(P(C)C)c(Nc2cc(OCC)ccc2N)c1:

| bond | radicals formed | bond dissociation enthalpy (eV) |
| --- | --- | --- |
| C-O | C=Cc1ccc(P(C)C)c(Nc2cc([O])ccc2N)c1 + ethyl radical, [CH2]C | 2.603 |
| C-P | C=Cc1ccc([P]C)c(Nc2cc(OCC)ccc2N)c1 + methyl radical, [CH3] | 3.030 |
| N-H | C=Cc1ccc(P(C)C)c([N]c2cc(OCC)ccc2N)c1 + hydrogen atom, [H] | 3.404 |
| C-N | C=Cc1c[c]c(P(C)C)cc1 + CCOc1ccc(N)c([NH])c1 | 3.569 |
| N-H | C=Cc1ccc(P(C)C)c(Nc2cc(OCC)ccc2[NH])c1 + hydrogen atom, [H] | 3.622 |
| C-P | C=Cc1cc[c]c(Nc2cc(OCC)ccc2N)c1 + C[P]C | 3.815 |
| C-C | [CH2]Oc1ccc(N)c(Nc2cc(C=C)ccc2P(C)C)c1 + methyl radical, [CH3] | 3.840 |
| C-N | C=Cc1ccc(P(C)C)c([NH])c1 + CCOc1c[c]c(N)cc1 | 3.968 |
| C-H | C=Cc1ccc(P(C)C)c(Nc2cc(O[CH]C)ccc2N)c1 + hydrogen atom, [H] | 4.147 |
| C-H | [CH2]P(C)c1ccc(C=C)cc1Nc1cc(OCC)ccc1N + hydrogen atom, [H] | 4.258 |
| C-O | C=Cc1ccc(P(C)C)c(Nc2c[c]ccc2N)c1 + CC[O] | 4.398 |
| C-H | C=[C]c1ccc(P(C)C)c(Nc2cc(OCC)ccc2N)c1 + hydrogen atom, [H] | 4.476 |
| C-N | C=Cc1ccc(P(C)C)c(Nc2[c]ccc(OCC)c2)c1 + amino radical, [NH2] | 4.541 |
| C-H | C=Cc1c[c]c(P(C)C)c(Nc2cc(OCC)ccc2N)c1 + hydrogen atom, [H] | 4.805 |
| C-H | [CH]=Cc1ccc(P(C)C)c(Nc2cc(OCC)ccc2N)c1 + hydrogen atom, [H] | 4.824 |
| C-H | C=Cc1[c]cc(P(C)C)c(Nc2cc(OCC)ccc2N)c1 + hydrogen atom, [H] | 4.874 |
| C-H | C=Cc1ccc(P(C)C)c(Nc2[c]c(OCC)ccc2N)c1 + hydrogen atom, [H] | 4.878 |
| C-H | C=Cc1[c]c(Nc2cc(OCC)ccc2N)c(P(C)C)cc1 + hydrogen atom, [H] | 4.885 |
| C-H | C=Cc1ccc(P(C)C)c(Nc2cc(OCC)c[c]c2N)c1 + hydrogen atom, [H] | 4.896 |
| C-H | C=Cc1ccc(P(C)C)c(Nc2cc(OCC)[c]cc2N)c1 + hydrogen atom, [H] | 4.911 |
| C-C | vinyl radical, [CH]=C + CCOc1ccc(N)c(Nc2c[c]ccc2P(C)C)c1 | 5.038 |

C=CCC(C)CSC:

| bond | radicals formed | bond dissociation enthalpy (eV) |
| --- | --- | --- |
| C-C | allyl radical, [CH2]C=C + C[CH]CSC | 3.135 |
| C-S | C=CCC(C)C[S] + methyl radical, [CH3] | 3.151 |
| C-S | [CH2]C(C)CC=C + C[S] | 3.174 |
| C-C | C=CC[CH]C + [CH2]SC | 3.510 |
| C-H | C=C[CH]C(C)CSC + hydrogen atom, [H] | 3.701 |
| C-C | C=CC[CH]CSC + methyl radical, [CH3] | 3.790 |
| C-H | C=CCC(C)[CH]SC + hydrogen atom, [H] | 4.029 |
| C-H | [CH2]SCC(C)CC=C + hydrogen atom, [H] | 4.038 |
| C-H | C=CC[C](C)CSC + hydrogen atom, [H] | 4.158 |
| C-C | vinyl radical, [CH]=C + [CH2]C(C)CSC | 4.370 |
| C-H | [CH2]C(CC=C)CSC + hydrogen atom, [H] | 4.414 |
| C-H | C=[C]CC(C)CSC + hydrogen atom, [H] | 4.655 |
| C-H | [CH]=CCC(C)CSC + hydrogen atom, [H] | 4.817 |

CC(C)(C)COC(=O)C(N)S(C)(=O)=O:

| bond | radicals formed | bond dissociation enthalpy (eV) |
| --- | --- | --- |
| C-S | CC(C)(C)COC(=O)[CH]N + C[S](=O)=O | 2.274 |
| C-H | CC(C)(C)COC(=O)[C](N)S(C)(=O)=O + hydrogen atom, [H] | 3.517 |
| C-C | CC(C)(C)CO[C]=O + CS(=O)(=O)[CH]N | 3.546 |
| C-N | CC(C)(C)COC(=O)[CH]S(C)(=O)=O + amino radical, [NH2] | 3.812 |
| C-C | methyl radical, [CH3] + C[C](C)COC(=O)C(N)S(C)(=O)=O | 3.820 |
| C-C | tert-butyl radical, C[C](C)C + [CH2]OC(=O)C(N)S(C)(=O)=O | 3.886 |
| C-O | [CH2]C(C)(C)C + CS(=O)(=O)C(N)C([O])=O | 4.119 |
| C-H | CC(C)(C)[CH]OC(=O)C(N)S(C)(=O)=O + hydrogen atom, [H] | 4.323 |
| C-O | CC(C)(C)C[O] + CS(=O)(=O)C(N)[C]=O | 4.443 |
| C-H | [CH2]C(C)(C)COC(=O)C(N)S(C)(=O)=O + hydrogen atom, [H] | 4.462 |
| N-H | CC(C)(C)COC(=O)C([NH])S(C)(=O)=O + hydrogen atom, [H] | 4.507 |
| C-H | [CH2]S(=O)(=O)C(N)C(=O)OCC(C)(C)C + hydrogen atom, [H] | 4.522 |

CN(C)CNC(=O)C(N)C(F)(F)F:

| bond | radicals formed | bond dissociation enthalpy (eV) |
| --- | --- | --- |
| C-N | C[N]C + [CH2]NC(=O)C(N)C(F)(F)F | 3.288 |
| C-C | CN(C)CN[C]=O + N[CH]C(F)(F)F | 3.390 |
| C-N | methyl radical, [CH3] + C[N]CNC(=O)C(N)C(F)(F)F | 3.484 |
| C-C | CN(C)CNC(=O)[CH]N + F[C](F)F | 3.501 |
| C-H | CN(C)CNC(=O)[C](N)C(F)(F)F + hydrogen atom, [H] | 3.620 |
| C-N | CN(C)CNC(=O)[CH]C(F)(F)F + amino radical, [NH2] | 3.743 |
| C-H | [CH2]N(C)CNC(=O)C(N)C(F)(F)F + hydrogen atom, [H] | 3.996 |
| C-H | CN(C)[CH]NC(=O)C(N)C(F)(F)F + hydrogen atom, [H] | 4.020 |
| C-N | [CH2]N(C)C + [NH]C(=O)C(N)C(F)(F)F | 4.040 |
| C-N | CN(C)C[NH] + NC([C]=O)C(F)(F)F | 4.342 |
| N-H | CN(C)CNC(=O)C([NH])C(F)(F)F + hydrogen atom, [H] | 4.450 |
| N-H | CN(C)C[N]C(=O)C(N)C(F)(F)F + hydrogen atom, [H] | 4.759 |
| C-F | CN(C)CNC(=O)C(N)[C](F)F + fluorine atom, [F] | 5.536 |

CC(=O)Oc1ccc(Br)[nH]1:

| bond | radicals formed | bond dissociation enthalpy (eV) |
| --- | --- | --- |
| C-O | acetyl radical, C[C]=O + [O]c1ccc(Br)[nH]1 | 2.501 |
| N-H | CC(=O)OC1=CC=C(Br)[N]1 + hydrogen atom, [H] | 3.658 |
| C-Br | CC(=O)Oc1cc[c][nH]1 + bromine atom, [Br] | 3.765 |
| C-C | methyl radical, [CH3] + O=[C]Oc1ccc(Br)[nH]1 | 4.174 |
| C-H | [CH2]C(=O)Oc1ccc(Br)[nH]1 + hydrogen atom, [H] | 4.245 |
| C-O | CC([O])=O + Brc1cc[c][nH]1 | 4.591 |
| C-H | CC(=O)Oc1c[c]c(Br)[nH]1 + hydrogen atom, [H] | 5.234 |
| C-H | CC(=O)Oc1[c]cc(Br)[nH]1 + hydrogen atom, [H] | 5.239 |

O=[N+]([O-])c1coc(Br)n1:

| bond | radicals formed | bond dissociation enthalpy (eV) |
| --- | --- | --- |
| C-N | O=[N+][O-] + Brc1n[c]co1 | 3.168 |
| C-Br | O=[N+]([O-])c1co[c]n1 + bromine atom, [Br] | 3.667 |
| C-H | O=[N+]([O-])c1[c]oc(Br)n1 + hydrogen atom, [H] | 5.386 |

Cc1c(C(C)C)cccc1C(F)(F)F:

| bond | radicals formed | bond dissociation enthalpy (eV) |
| --- | --- | --- |
| C-C | C[CH]c1cccc(C(F)(F)F)c1C + methyl radical, [CH3] | 3.284 |
| C-H | [CH2]c1c(C(C)C)cccc1C(F)(F)F + hydrogen atom, [H] | 3.893 |
| C-H | C[C](C)c1cccc(C(F)(F)F)c1C + hydrogen atom, [H] | 3.928 |
| C-C | Cc1[c]cccc1C(F)(F)F + isopropyl radical, C[CH]C | 4.288 |
| C-C | methyl radical, [CH3] + CC(C)c1[c]c(C(F)(F)F)ccc1 | 4.376 |
| C-H | [CH2]C(C)c1cccc(C(F)(F)F)c1C + hydrogen atom, [H] | 4.389 |
| C-C | Cc1[c]cccc1C(C)C + F[C](F)F | 4.712 |
| C-H | Cc1c(C(C)C)[c]ccc1C(F)(F)F + hydrogen atom, [H] | 4.832 |
| C-H | Cc1c(C(C)C)c[c]cc1C(F)(F)F + hydrogen atom, [H] | 4.909 |
| C-H | Cc1c(C(F)(F)F)[c]ccc1C(C)C + hydrogen atom, [H] | 4.932 |
| C-F | Cc1c([C](F)F)cccc1C(C)C + fluorine atom, [F] | 5.248 |

CC(=O)Oc1nccc(Cl)n1:

| bond | radicals formed | bond dissociation enthalpy (eV) |
| --- | --- | --- |
| C-O | acetyl radical, C[C]=O + [O]c1nccc(Cl)n1 | 3.759 |
| C-Cl | CC(=O)Oc1n[c]ccn1 + chlorine atom, [Cl] | 4.014 |
| C-C | methyl radical, [CH3] + O=[C]Oc1nccc(Cl)n1 | 4.058 |
| C-H | [CH2]C(=O)Oc1nccc(Cl)n1 + hydrogen atom, [H] | 4.285 |
| C-O | CC([O])=O + Clc1ccn[c]n1 | 4.385 |
| C-H | CC(=O)Oc1n[c]cc(Cl)n1 + hydrogen atom, [H] | 4.704 |
| C-H | CC(=O)Oc1nc[c]c(Cl)n1 + hydrogen atom, [H] | 5.070 |